Effects of one substituent (computed, gas phase, 298.15 K, ±0.5 kcal/mol):

**Bond dissociation enthalpy**

substituent     molecule                        product                               bond dissociation enthalpy (kcal/mol)
H               COC(C)(O)OC(F)(F)F              CO[C](C)OC(F)(F)F + [OH]              101.7
fluoro          COC(O)(CF)OC(F)(F)F             CO[C](CF)OC(F)(F)F + [OH]             102.1
difluoromethyl  COC(O)(CC(F)F)OC(F)(F)F         CO[C](CC(F)F)OC(F)(F)F + [OH]         102.2
mercapto        COC(O)(CS)OC(F)(F)F             CO[C](CS)OC(F)(F)F + [OH]             102.3
nitro           COC(O)(C[N+](=O)[O-])OC(F)(F)F  CO[C](C[N+](=O)[O-])OC(F)(F)F + [OH]  103.5
carbamoyl       COC(O)(CC(N)=O)OC(F)(F)F        CO[C](CC(N)=O)OC(F)(F)F + [OH]        105.7

**Proton affinity**

substituent      molecule                     product                          proton affinity (kcal/mol)
nitro            CC(=O)CNC(=O)NC[N+](=O)[O-]  CC(=O)CNC(=[OH+])NC[N+](=O)[O-]  212.5
cyano            CC(=O)CNC(=O)NCC#N           CC(=O)CNC(=[OH+])NCC#N           214.1
methylsulfonyl   CC(=O)CNC(=O)NCS(C)(=O)=O    CC(=O)CNC(=[OH+])NCS(C)(=O)=O    215.3
trifluoromethyl  CC(=O)CNC(=O)NCC(F)(F)F      CC(=O)CNC(=[OH+])NCC(F)(F)F      216.0
fluoro           CC(=O)CNC(=O)NCF             CC(=O)CNC(=[OH+])NCF             216.9
bromo            CC(=O)CNC(=O)NCBr            CC(=O)CNC(=[OH+])NCBr            217.1
chloro           CC(=O)CNC(=O)NCCl            CC(=O)CNC(=[OH+])NCCl            217.2
formyl           CC(=O)CNC(=O)NCC=O           CC(=O)CNC(=[OH+])NCC=O           219.4
hydroxy          CC(=O)CNC(=O)NCO             CC(=O)CNC(=[OH+])NCO             219.8
mercapto         CC(=O)CNC(=O)NCS             CC(=O)CNC(=[OH+])NCS             220.8
carboxy          CC(=O)CNC(=O)NCC(=O)O        CC(=O)CNC(=[OH+])NCC(=O)O        222.2
ethynyl          C#CCNC(=O)NCC(C)=O           C#CCNC(=[OH+])NCC(C)=O           222.5
H                CNC(=O)NCC(C)=O              CNC(=[OH+])NCC(C)=O              222.5
methyl           CCNC(=O)NCC(C)=O             CCNC(=[OH+])NCC(C)=O             223.4
methylthio       CSCNC(=O)NCC(C)=O            CSCNC(=[OH+])NCC(C)=O            223.4
acetyl           CC(=O)CNC(=O)NCC(C)=O        CC(=O)CNC(=[OH+])NCC(C)=O        223.5
cyclopropyl      CC(=O)CNC(=O)NCC1CC1         CC(=O)CNC(=[OH+])NCC1CC1         224.2
isopropyl        CC(=O)CNC(=O)NCC(C)C         CC(=O)CNC(=[OH+])NCC(C)C         224.2
ethyl            CCCNC(=O)NCC(C)=O            CCCNC(=[OH+])NCC(C)=O            224.2
methoxy          COCNC(=O)NCC(C)=O            COCNC(=[OH+])NCC(C)=O            224.3
acetoxy          CC(=O)CNC(=O)NCOC(C)=O       CC(=O)CNC(=[OH+])NCOC(C)=O       224.4
vinyl            C=CCNC(=O)NCC(C)=O           C=CCNC(=[OH+])NCC(C)=O           224.5
tert-butyl       CC(=O)CNC(=O)NCC(C)(C)C      CC(=O)CNC(=[OH+])NCC(C)(C)C      224.6
benzyl           CC(=O)CNC(=O)NCCc1ccccc1     CC(=O)CNC(=[OH+])NCCc1ccccc1     224.7
methoxycarbonyl  COC(=O)CNC(=O)NCC(C)=O       COC(=O)CNC(=[OH+])NCC(C)=O       225.0
carbamoyl        CC(=O)CNC(=O)NCC(N)=O        CC(=O)CNC(=[OH+])NCC(N)=O        226.3
phenyl           CC(=O)CNC(=O)NCc1ccccc1      CC(=O)CNC(=[OH+])NCc1ccccc1      226.3
amino            CC(=O)CNC(=O)NCN             CC(=O)CNC(=[OH+])NCN             228.7
hydroxymethyl    CC(=O)CNC(=O)NCCO            CC(=O)CNC(=[OH+])NCCO            229.0
acetamido        CC(=O)CNC(=O)NCNC(C)=O       CC(=O)CNC(=[OH+])NCNC(C)=O       230.5
aminomethyl      CC(=O)CNC(=O)NCCN            CC(=O)CNC(=[OH+])NCCN            236.1

substituent     molecule                       product                            proton affinity (kcal/mol)
hydroxy         Cc1ccc(CC(O)C#N)cc1            Cc1ccc(CC(O)C#[NH+])cc1            191.4
amino           Cc1ccc(CC(N)C#N)cc1            Cc1ccc(CC(N)C#[NH+])cc1            194.3
H               Cc1ccc(CCC#N)cc1               Cc1ccc(CCC#[NH+])cc1               194.5
4-fluorophenyl  Cc1ccc(CC(C#N)c2ccc(F)cc2)cc1  Cc1ccc(CC(C#[NH+])c2ccc(F)cc2)cc1  195.6
hydroxymethyl   Cc1ccc(CC(C#N)CO)cc1           Cc1ccc(CC(C#[NH+])CO)cc1           196.4
tert-butyl      Cc1ccc(CC(C#N)C(C)(C)C)cc1     Cc1ccc(CC(C#[NH+])C(C)(C)C)cc1     199.7
2-oxopropyl     CC(=O)CC(C#N)Cc1ccc(C)cc1      CC(=O)CC(C#[NH+])Cc1ccc(C)cc1      200.2